Computed positions (Å) and forces (eV/Å, ±0.009), a distorted molecule. Atoms in the order of the SMILES, hydrogens last

**C=CC/C=N/OC(=O)COC**

Energy above the relaxed shape: 6.813 eV

atom x y z Fx Fy Fz
C1 -3.329 3.342 0.406 18.394 6.011 -2.343
C2 -2.087 2.629 0.529 -10.231 -2.305 1.796
C3 -2.103 1.155 1.092 -5.802 1.066 -9.549
C4 -1.534 0.238 -0.122 -10.518 8.203 2.736
N5 -0.567 -0.396 -0.047 6.045 -3.283 2.785
O6 -0.480 -1.111 -1.148 4.670 -2.663 -1.594
C7 0.890 -1.725 -1.045 -3.211 2.179 3.285
O8 1.106 -2.427 -1.905 2.022 -3.174 -4.281
C9 1.696 -1.664 0.314 -0.544 -9.450 -6.600
O10 2.767 -2.716 0.135 -0.714 4.182 0.101
C11 3.780 -1.985 -0.692 3.628 -1.383 8.154
H12 -3.280 4.431 0.140 -0.009 -1.258 0.103
H13 -4.102 3.000 0.520 -14.417 -6.719 2.440
H14 -1.280 3.093 0.328 5.780 2.955 -1.242
H15 -1.473 1.156 1.769 5.391 -0.630 7.149
H16 -3.230 0.935 1.296 2.377 -0.059 0.016
H17 -2.183 0.351 -0.984 0.136 -0.546 -0.352
H18 1.975 -0.830 0.564 3.623 8.846 2.233
H19 1.087 -1.995 1.014 -2.913 -1.775 3.119
H20 4.718 -2.636 -0.448 -1.518 1.238 -1.406
H21 4.037 -0.940 -0.255 -0.724 -1.620 -0.763
H22 3.378 -1.980 -1.566 -1.461 0.188 -5.786